Computed effects of one substituent (isolated molecules, 298.15 K, ±0.5 kcal/mol)

Bond dissociation enthalpy

substituent,molecule,product,bond dissociation enthalpy (kcal/mol)
diazomethyl,[N-]=[N+]=CCCC[N+](=O)[O-],[CH2]C=[N+]=[N-] + [CH2]C[N+](=O)[O-],72.8
ethynyl,C#CCCC[N+](=O)[O-],C#C[CH2] + [CH2]C[N+](=O)[O-],80.2
methoxycarbonyl,COC(=O)CCC[N+](=O)[O-],[CH2]C(=O)OC + [CH2]C[N+](=O)[O-],88.3
methoxy,COCCC[N+](=O)[O-],[CH2]OC + [CH2]C[N+](=O)[O-],88.8
carbamoyl,NC(=O)CCC[N+](=O)[O-],[CH2]C(N)=O + [CH2]C[N+](=O)[O-],89.2
bromo,O=[N+]([O-])CCCBr,[CH2]C[N+](=O)[O-] + [CH2]Br,90.6
acetoxy,CC(=O)OCCC[N+](=O)[O-],[CH2]OC(C)=O + [CH2]C[N+](=O)[O-],91.3
H,CCC[N+](=O)[O-],[CH3] + [CH2]C[N+](=O)[O-],91.4
carboxymethyl,O=C(O)CCCC[N+](=O)[O-],[CH2]CC(=O)O + [CH2]C[N+](=O)[O-],91.5
benzyl,O=[N+]([O-])CCCCc1ccccc1,[CH2]C[N+](=O)[O-] + [CH2]Cc1ccccc1,91.8
aminomethyl,NCCCC[N+](=O)[O-],[CH2]CN + [CH2]C[N+](=O)[O-],91.9
fluoro,O=[N+]([O-])CCCF,[CH2]C[N+](=O)[O-] + [CH2]F,93.1

Deprotonation enthalpy

substituent,molecule,product,deprotonation enthalpy (kcal/mol)
acetamido,CC(=O)NCC(N)CC(N)=O,CC(=O)NCC(N)[CH-]C(N)=O,358.7
methylsulfonyl,CS(=O)(=O)CC(N)CC(N)=O,CS(=O)(=O)CC(N)[CH-]C(N)=O,359.8
cyano,N#CCC(N)CC(N)=O,N#CCC(N)[CH-]C(N)=O,360.5
bromo,NC(=O)CC(N)CBr,NC(=O)[CH-]C(N)CBr,364.0
formyl,NC(=O)CC(N)CC=O,NC(=O)[CH-]C(N)CC=O,365.2
fluoro,NC(=O)CC(N)CF,NC(=O)[CH-]C(N)CF,365.8
benzyl,NC(=O)CC(N)CCc1ccccc1,NC(=O)[CH-]C(N)CCc1ccccc1,367.0
ethynyl,C#CCC(N)CC(N)=O,C#CCC(N)[CH-]C(N)=O,369.1
aminomethyl,NCCC(N)CC(N)=O,NCCC(N)[CH-]C(N)=O,371.1
H,CC(N)CC(N)=O,CC(N)[CH-]C(N)=O,371.4
ethyl,CCCC(N)CC(N)=O,CCCC(N)[CH-]C(N)=O,371.4
dimethylamino,CN(C)CC(N)CC(N)=O,CN(C)CC(N)[CH-]C(N)=O,372.1

Proton affinity

substituent,molecule,product,proton affinity (kcal/mol)
chloro,CC(C)(C)CC(O)CCl,CC(C)(C)CC([OH2+])CCl,193.3
bromo,CC(C)(C)CC(O)CBr,CC(C)(C)CC([OH2+])CBr,194.0
nitro,CC(C)(C)CC(O)C[N+](=O)[O-],CC(C)(C)CC([OH2+])C[N+](=O)[O-],195.6
methyl,CCC(O)CC(C)(C)C,CCC([OH2+])CC(C)(C)C,197.4
isopropyl,CC(C)CC(O)CC(C)(C)C,CC(C)CC([OH2+])CC(C)(C)C,199.6
methylthio,CSCC(O)CC(C)(C)C,CSCC([OH2+])CC(C)(C)C,201.6
phenyl,CC(C)(C)CC(O)Cc1ccccc1,CC(C)(C)CC([OH2+])Cc1ccccc1,202.5
cyclopropyl,CC(C)(C)CC(O)CC1CC1,CC(C)(C)CC([OH2+])CC1CC1,202.8
formyl,CC(C)(C)CC(O)CC=O,CC(C)(C)CC([OH2+])CC=O,204.5
benzyl,CC(C)(C)CC(O)CCc1ccccc1,CC(C)(C)CC([OH2+])CCc1ccccc1,204.9
carboxy,CC(C)(C)CC(O)CC(=O)O,CC(C)(C)CC([OH2+])CC(=O)O,206.1
hydroxymethyl,CC(C)(C)CC(O)CCO,CC(C)(C)CC([OH2+])CCO,211.1